# Calculated bond strengths (isolated molecules, 298.15 K, some bonds left out, machine-learned potential, ±0.02 eV)

## C=CCC(=O)OCCO

{"bond": "C-C", "radicals_formed": "[CH2]C=C + O=[C]OCCO", "bond_dissociation_enthalpy_ev": 3.406}
{"bond": "C-H", "radicals_formed": "C=C[CH]C(=O)OCCO + [H]", "bond_dissociation_enthalpy_ev": 3.535}
{"bond": "C-C", "radicals_formed": "[CH2]OC(=O)CC=C + [CH2]O", "bond_dissociation_enthalpy_ev": 3.787}
{"bond": "C-O", "radicals_formed": "C=CCC([O])=O + [CH2]CO", "bond_dissociation_enthalpy_ev": 3.928}
{"bond": "C-H", "radicals_formed": "C=CCC(=O)OC[CH]O + [H]", "bond_dissociation_enthalpy_ev": 3.957}
{"bond": "C-O", "radicals_formed": "[CH2]COC(=O)CC=C + [OH]", "bond_dissociation_enthalpy_ev": 4.152}
{"bond": "C-C", "radicals_formed": "[CH]=C + [CH2]C(=O)OCCO", "bond_dissociation_enthalpy_ev": 4.175}
{"bond": "C-H", "radicals_formed": "C=CCC(=O)O[CH]CO + [H]", "bond_dissociation_enthalpy_ev": 4.312}
{"bond": "C-O", "radicals_formed": "C=CC[C]=O + [O]CCO", "bond_dissociation_enthalpy_ev": 4.325}
{"bond": "O-H", "radicals_formed": "C=CCC(=O)OCC[O] + [H]", "bond_dissociation_enthalpy_ev": 4.628}
{"bond": "C-H", "radicals_formed": "C=[C]CC(=O)OCCO + [H]", "bond_dissociation_enthalpy_ev": 4.748}
{"bond": "C-H", "radicals_formed": "[CH]=CCC(=O)OCCO + [H]", "bond_dissociation_enthalpy_ev": 4.829}

## C=CCC(=O)OCCl

{"bond": "C-C", "radicals_formed": "[CH2]C=C + O=[C]OCCl", "bond_dissociation_enthalpy_ev": 3.438}
{"bond": "C-Cl", "radicals_formed": "[CH2]OC(=O)CC=C + [Cl]", "bond_dissociation_enthalpy_ev": 3.575}
{"bond": "C-H", "radicals_formed": "C=C[CH]C(=O)OCCl + [H]", "bond_dissociation_enthalpy_ev": 3.591}
{"bond": "C-O", "radicals_formed": "C=CCC([O])=O + [CH2]Cl", "bond_dissociation_enthalpy_ev": 3.744}
{"bond": "C-C", "radicals_formed": "[CH]=C + [CH2]C(=O)OCCl", "bond_dissociation_enthalpy_ev": 4.167}
{"bond": "C-O", "radicals_formed": "C=CC[C]=O + [O]CCl", "bond_dissociation_enthalpy_ev": 4.174}
{"bond": "C-H", "radicals_formed": "C=CCC(=O)O[CH]Cl + [H]", "bond_dissociation_enthalpy_ev": 4.274}
{"bond": "C-H", "radicals_formed": "C=[C]CC(=O)OCCl + [H]", "bond_dissociation_enthalpy_ev": 4.733}
{"bond": "C-H", "radicals_formed": "[CH]=CCC(=O)OCCl + [H]", "bond_dissociation_enthalpy_ev": 4.864}

## C=CCC(=O)OCN

{"bond": "C-C", "radicals_formed": "[CH2]C=C + NCO[C]=O", "bond_dissociation_enthalpy_ev": 3.399}
{"bond": "C-H", "radicals_formed": "C=C[CH]C(=O)OCN + [H]", "bond_dissociation_enthalpy_ev": 3.656}
{"bond": "C-O", "radicals_formed": "C=CCC([O])=O + [CH2]N", "bond_dissociation_enthalpy_ev": 3.851}
{"bond": "C-N", "radicals_formed": "[CH2]OC(=O)CC=C + [NH2]", "bond_dissociation_enthalpy_ev": 3.990}
{"bond": "C-C", "radicals_formed": "[CH]=C + [CH2]C(=O)OCN", "bond_dissociation_enthalpy_ev": 4.237}
{"bond": "C-H", "radicals_formed": "C=CCC(=O)O[CH]N + [H]", "bond_dissociation_enthalpy_ev": 4.248}
{"bond": "C-O", "radicals_formed": "C=CC[C]=O + NC[O]", "bond_dissociation_enthalpy_ev": 4.358}
{"bond": "N-H", "radicals_formed": "C=CCC(=O)OC[NH] + [H]", "bond_dissociation_enthalpy_ev": 4.547}
{"bond": "C-H", "radicals_formed": "C=[C]CC(=O)OCN + [H]", "bond_dissociation_enthalpy_ev": 4.761}
{"bond": "C-H", "radicals_formed": "[CH]=CCC(=O)OCN + [H]", "bond_dissociation_enthalpy_ev": 4.822}

## C=CCC(=O)OCO

{"bond": "C-C", "radicals_formed": "[CH2]C=C + O=[C]OCO", "bond_dissociation_enthalpy_ev": 3.443}
{"bond": "C-H", "radicals_formed": "C=C[CH]C(=O)OCO + [H]", "bond_dissociation_enthalpy_ev": 3.527}
{"bond": "C-O", "radicals_formed": "C=CCC([O])=O + [CH2]O", "bond_dissociation_enthalpy_ev": 4.044}
{"bond": "C-C", "radicals_formed": "[CH]=C + [CH2]C(=O)OCO", "bond_dissociation_enthalpy_ev": 4.172}
{"bond": "C-H", "radicals_formed": "C=CCC(=O)O[CH]O + [H]", "bond_dissociation_enthalpy_ev": 4.257}
{"bond": "C-O", "radicals_formed": "C=CC[C]=O + [O]CO", "bond_dissociation_enthalpy_ev": 4.292}
{"bond": "C-O", "radicals_formed": "[CH2]OC(=O)CC=C + [OH]", "bond_dissociation_enthalpy_ev": 4.369}
{"bond": "O-H", "radicals_formed": "C=CCC(=O)OC[O] + [H]", "bond_dissociation_enthalpy_ev": 4.658}
{"bond": "C-H", "radicals_formed": "C=[C]CC(=O)OCO + [H]", "bond_dissociation_enthalpy_ev": 4.760}
{"bond": "C-H", "radicals_formed": "[CH]=CCC(=O)OCO + [H]", "bond_dissociation_enthalpy_ev": 4.832}

## C=CCOC(=O)CC=C

{"bond": "C-O", "radicals_formed": "[CH2]C=C + C=CCC([O])=O", "bond_dissociation_enthalpy_ev": 3.214}
{"bond": "C-C", "radicals_formed": "C=CCO[C]=O + [CH2]C=C", "bond_dissociation_enthalpy_ev": 3.394}
{"bond": "C-H", "radicals_formed": "C=C[CH]C(=O)OCC=C + [H]", "bond_dissociation_enthalpy_ev": 3.600}
{"bond": "C-H", "radicals_formed": "C=C[CH]OC(=O)CC=C + [H]", "bond_dissociation_enthalpy_ev": 3.612}
{"bond": "C-C", "radicals_formed": "[CH2]C(=O)OCC=C + [CH]=C", "bond_dissociation_enthalpy_ev": 4.177}
{"bond": "C-C", "radicals_formed": "[CH]=C + [CH2]OC(=O)CC=C", "bond_dissociation_enthalpy_ev": 4.314}
{"bond": "C-O", "radicals_formed": "C=CC[O] + C=CC[C]=O", "bond_dissociation_enthalpy_ev": 4.333}
{"bond": "C-H", "radicals_formed": "C=[C]CC(=O)OCC=C + [H]", "bond_dissociation_enthalpy_ev": 4.731}
{"bond": "C-H", "radicals_formed": "C=[C]COC(=O)CC=C + [H]", "bond_dissociation_enthalpy_ev": 4.756}
{"bond": "C-H", "radicals_formed": "[CH]=CCC(=O)OCC=C + [H]", "bond_dissociation_enthalpy_ev": 4.828}
{"bond": "C-H", "radicals_formed": "[CH]=CCOC(=O)CC=C + [H]", "bond_dissociation_enthalpy_ev": 4.849}

## C=CCOC(=O)COO

{"bond": "O-O", "radicals_formed": "C=CCOC(=O)C[O] + [OH]", "bond_dissociation_enthalpy_ev": 2.066}
{"bond": "C-O", "radicals_formed": "[CH2]C(=O)OCC=C + [O]O", "bond_dissociation_enthalpy_ev": 2.855}
{"bond": "C-O", "radicals_formed": "[CH2]C=C + [O]C(=O)COO", "bond_dissociation_enthalpy_ev": 3.337}
{"bond": "C-H", "radicals_formed": "C=C[CH]OC(=O)COO + [H]", "bond_dissociation_enthalpy_ev": 3.639}
{"bond": "O-H", "radicals_formed": "C=CCOC(=O)CO[O] + [H]", "bond_dissociation_enthalpy_ev": 3.915}
{"bond": "C-C", "radicals_formed": "[CH]=C + [CH2]OC(=O)COO", "bond_dissociation_enthalpy_ev": 4.335}
{"bond": "C-O", "radicals_formed": "C=CC[O] + O=[C]COO", "bond_dissociation_enthalpy_ev": 4.371}
{"bond": "C-H", "radicals_formed": "C=[C]COC(=O)COO + [H]", "bond_dissociation_enthalpy_ev": 4.772}
{"bond": "C-H", "radicals_formed": "[CH]=CCOC(=O)COO + [H]", "bond_dissociation_enthalpy_ev": 4.871}